Computed geometry (gas phase, Å, at the energy minimum)

39
C11H23N2O2P
C -0.2869 -1.2025 0.7120
H -1.4491 -2.9511 -2.1772
C 2.6192 -1.8678 -0.0712
H -1.5887 1.1039 -1.2441
P -2.7121 -1.5333 -0.6534
H 3.2714 -1.4569 0.7057
H 0.3098 3.7590 -0.7225
H 2.0698 -2.7152 0.3485
C -0.8083 0.3825 -1.0024
H 1.3350 3.6288 -2.1441
C 0.3120 0.9719 -0.1407
C 0.9300 -0.3151 0.4309
H 3.2052 2.8241 -0.7165
H -0.2371 2.8365 -2.1266
H 2.2302 2.8210 0.7538
H 3.2255 -2.2184 -0.9014
H 1.5168 -0.1280 1.3324
N -1.3485 -0.6681 -0.1459
H -4.1699 -2.8159 0.7789
H -3.7024 -1.2922 1.5439
H -1.4353 -3.6623 -0.5487
C 0.6315 3.0827 -1.5162
C -3.3380 -2.1348 0.9588
C 2.5203 2.2274 -0.1139
H 1.6404 1.2137 -1.7713
N 0.0835 1.6826 2.1654
H -0.0426 -2.2414 0.4750
C -2.0441 -3.1316 -1.2824
O 1.7551 -0.8766 -0.5764
H -0.2637 2.3757 3.8620
C 1.3029 1.8372 -0.9424
H -1.1743 2.4110 0.7275
H -2.5740 -2.6649 1.5296
H -0.5796 -1.1492 1.7621
C -0.3360 1.7590 0.9667
O -0.6670 2.5246 3.0041
H -2.8829 -3.7710 -1.5605
H -0.3791 0.0045 -1.9383
H 3.0612 1.3502 0.2386

Structure: CO[C@@H]1CN(P(C)C)C[C@]1(/C=N/O)C(C)C